**Bond strengths, calculated (gas phase, 298.15 K, some bonds left out, ±0.5 kcal/mol)**

C#CCNCC(=O)OC

bond	radicals formed	bond dissociation enthalpy (kcal/mol)
C-C	[C]#C + [CH2]NCC(=O)OC	116.2
C-N	C#C[CH2] + COC(=O)C[NH]	70.4
C-N	C#CC[NH] + [CH2]C(=O)OC	79.8
C-C	C#CCN[CH2] + CO[C]=O	86.6
C-O	C#CCNC[C]=O + C[O] (methoxy radical)	99.9
C-H	[C]#CCNCC(=O)OC + [H] (hydrogen atom)	132.8
C-H	C#C[CH]NCC(=O)OC + [H] (hydrogen atom)	81.4
N-H	C#CC[N]CC(=O)OC + [H] (hydrogen atom)	97.7
C-H	C#CCN[CH]C(=O)OC + [H] (hydrogen atom)	81.1
C-H	C#CCNCC(=O)O[CH2] + [H] (hydrogen atom)	99.4

C#CCNCC(F)(F)F

bond	radicals formed	bond dissociation enthalpy (kcal/mol)
C-C	[C]#C + [CH2]NCC(F)(F)F	116.9
C-N	C#C[CH2] + [NH]CC(F)(F)F	72.0
C-N	C#CC[NH] + [CH2]C(F)(F)F	85.7
C-C	C#CCN[CH2] + F[C](F)F	93.3
C-F	C#CCNC[C](F)F + [F] (fluorine atom)	127.8
C-H	[C]#CCNCC(F)(F)F + [H] (hydrogen atom)	133.0
C-H	C#C[CH]NCC(F)(F)F + [H] (hydrogen atom)	81.9
N-H	C#CC[N]CC(F)(F)F + [H] (hydrogen atom)	97.2
C-H	C#CCN[CH]C(F)(F)F + [H] (hydrogen atom)	92.8

C#CCNCC(N)=O

bond	radicals formed	bond dissociation enthalpy (kcal/mol)
C-C	[C]#C + [CH2]NCC(N)=O	117.3
C-N	C#C[CH2] + [NH]CC(N)=O	70.2
C-N	C#CC[NH] + [CH2]C(N)=O	82.3
C-C	C#CCN[CH2] + N[C]=O	82.4
C-N	C#CCNC[C]=O + [NH2] (amino radical)	100.3
C-H	[C]#CCNCC(N)=O + [H] (hydrogen atom)	133.1
C-H	C#C[CH]NCC(N)=O + [H] (hydrogen atom)	82.6
N-H	C#CC[N]CC(N)=O + [H] (hydrogen atom)	95.9
C-H	C#CCN[CH]C(N)=O + [H] (hydrogen atom)	87.7
N-H	C#CCNCC([NH])=O + [H] (hydrogen atom)	114.1